Calculated conformers (gas phase, atoms numbered as in the SMILES, hydrogens last, ±0.004 eV)

COC(=O)[C@@H]1CNC[C@H](Oc2c[nH]cn2)C1:

conformer: shape | ΔE (eV)
1: C1-O2-C3-O4 0°; O2-C3-C5-C6 66°; C8-C9-O10-C11 78°; C9-O10-C11-C12 -178°; C3 on C5 equatorial; O10 on C9 equatorial | 0.000
2: C1-O2-C3-O4 1°; O2-C3-C5-C6 -168°; C8-C9-O10-C11 80°; C9-O10-C11-C12 1°; C3 on C5 equatorial; O10 on C9 equatorial | 0.091
3: C1-O2-C3-O4 1°; O2-C3-C5-C6 -164°; C8-C9-O10-C11 -48°; C9-O10-C11-C12 145°; C3 on C5 equatorial; O10 on C9 equatorial | 0.116
4: C1-O2-C3-O4 0°; O2-C3-C5-C6 3°; C8-C9-O10-C11 -66°; C9-O10-C11-C12 -177°; C3 on C5 equatorial; O10 on C9 equatorial | 0.154
5: C1-O2-C3-O4 0°; O2-C3-C5-C6 -69°; C8-C9-O10-C11 75°; C9-O10-C11-C12 -174° | 0.170

CC(C)(C)c1cccc(/C=C/C(=O)O)c1:

1: C1-C2-C5-C6 -1°; C8-C9-C10-C11 -1°; C10-C11-C12-O13 0°; C11-C12-O14-H30 180° | 0.000
2: C1-C2-C5-C6 -180°; C8-C9-C10-C11 -3°; C10-C11-C12-O13 0°; C11-C12-O14-H30 180° | 0.002
3: C1-C2-C5-C6 1°; C8-C9-C10-C11 -178°; C10-C11-C12-O13 1°; C11-C12-O14-H30 180° | 0.006
4: C1-C2-C5-C6 120°; C8-C9-C10-C11 -3°; C10-C11-C12-O13 -180°; C11-C12-O14-H30 -180° | 0.017
5: C1-C2-C5-C6 180°; C8-C9-C10-C11 2°; C10-C11-C12-O13 180°; C11-C12-O14-H30 180° | 0.019

CC(C)(C)c1cccc(/C=C\C(=O)O)c1:

1: C1-C2-C5-C6 120°; C8-C9-C10-C11 171°; C10-C11-C12-O13 4°; C11-C12-O14-H30 180° | 0.000
2: C1-C2-C5-C6 119°; C8-C9-C10-C11 1°; C10-C11-C12-O13 -2°; C11-C12-O14-H30 180° | 0.030
3: C1-C2-C5-C6 -3°; C8-C9-C10-C11 141°; C10-C11-C12-O13 158°; C11-C12-O14-H30 -178° | 0.064
4: C1-C2-C5-C6 0°; C8-C9-C10-C11 41°; C10-C11-C12-O13 -153°; C11-C12-O14-H30 179° | 0.080

Cc1ccc(C=C=CCCF)cc1:

1: C4-C5-C6-C7 3°; C7-C8-C9-C10 -119°; C8-C9-C10-F11 -62° | 0.000
2: C4-C5-C6-C7 0°; C7-C8-C9-C10 115°; C8-C9-C10-F11 61° | 0.003
3: C4-C5-C6-C7 177°; C7-C8-C9-C10 -121°; C8-C9-C10-F11 -62° | 0.003
4: C4-C5-C6-C7 170°; C7-C8-C9-C10 -13°; C8-C9-C10-F11 -67° | 0.012

CS(=O)(=O)[C@@H](CCCO)N=O:

1: C1-S2-C5-C6 -160°; S2-C5-C6-C7 -61°; C5-C6-C7-C8 -55°; C6-C7-C8-O9 -50°; C7-C8-O9-H22 -71° | 0.000
2: C1-S2-C5-C6 -173°; S2-C5-C6-C7 -174°; C5-C6-C7-C8 177°; C6-C7-C8-O9 -60°; C7-C8-O9-H22 -71° | 0.025
3: C1-S2-C5-C6 -60°; S2-C5-C6-C7 -169°; C5-C6-C7-C8 179°; C6-C7-C8-O9 -178°; C7-C8-O9-H22 -65° | 0.027
4: C1-S2-C5-C6 -173°; S2-C5-C6-C7 -172°; C5-C6-C7-C8 178°; C6-C7-C8-O9 66°; C7-C8-O9-H22 -75° | 0.038
5: C1-S2-C5-C6 -59°; S2-C5-C6-C7 -148°; C5-C6-C7-C8 -63°; C6-C7-C8-O9 72°; C7-C8-O9-H22 -175° | 0.042

COCNS(=O)(=O)c1cccc(C(F)(F)F)c1:

1: C1-O2-C3-N4 175°; O2-C3-N4-S5 -77°; C3-N4-S5-O6 -174°; N4-S5-C8-C9 90°; C11-C12-C13-F14 -29° | 0.000
2: C1-O2-C3-N4 180°; O2-C3-N4-S5 -78°; C3-N4-S5-O6 -176°; N4-S5-C8-C9 -97°; C11-C12-C13-F14 151° | 0.019
3: C1-O2-C3-N4 179°; O2-C3-N4-S5 -80°; C3-N4-S5-O6 -177°; N4-S5-C8-C9 -100°; C11-C12-C13-F14 66° | 0.021
4: C1-O2-C3-N4 -180°; O2-C3-N4-S5 -78°; C3-N4-S5-O6 -176°; N4-S5-C8-C9 -100°; C11-C12-C13-F14 -48° | 0.021
5: C1-O2-C3-N4 -69°; O2-C3-N4-S5 121°; C3-N4-S5-O6 -172°; N4-S5-C8-C9 -95°; C11-C12-C13-F14 76° | 0.025